Distorted molecules: calculated positions (Å) and forces (eV/Å, ±0.009); atoms in the order of the SMILES, hydrogens last

Nc1ccc(CC(Cl)Cl)cc1:

Energy above the relaxed shape: 6.79 eV

Positions:
N1 -1.59 3.22 0.20
C2 -1.17 1.86 0.03
C3 -0.89 1.12 1.13
C4 -0.45 -0.09 1.09
C5 -0.09 -0.64 -0.17
C6 0.47 -2.13 -0.09
C7 1.91 -2.13 0.07
Cl8 2.80 -1.30 -1.38
Cl9 2.65 -3.88 0.22
C10 -0.36 -0.03 -1.07
C11 -0.79 1.20 -1.06
H12 -1.37 3.78 0.94
H13 -1.42 3.68 -0.58
H14 -0.90 1.69 2.36
H15 -0.12 -0.71 2.19
H16 0.26 -2.55 -1.02
H17 -0.04 -2.67 0.67
H18 2.26 -1.60 1.03
H19 -0.14 -0.46 -2.21
H20 -1.00 1.88 -2.05

Forces:
N1 -1.51 -5.24 -0.52
C2 0.04 3.30 2.09
C3 -1.36 4.81 8.02
C4 3.56 -6.03 3.96
C5 5.41 -16.01 21.29
C6 -0.98 2.65 -0.66
C7 3.40 0.20 1.27
Cl8 -0.94 -0.84 1.53
Cl9 -0.89 1.70 -0.19
C10 -2.56 7.25 -24.38
C11 -3.45 7.80 -5.72
H12 1.02 0.85 2.97
H13 0.58 2.66 -4.28
H14 -0.37 -1.69 -3.94
H15 -1.14 1.92 -3.57
H16 -0.60 -1.06 -1.63
H17 -0.15 -0.34 0.64
H18 -0.32 -0.80 -1.77
H19 -0.52 1.00 2.90
H20 0.77 -2.13 1.99

C(=C/[C@H]1C[C@H]1Oc1ccccc1)/C1CC1:

Energy above the relaxed shape: 0.36 eV

Positions:
C1 0.81 -0.72 -1.77
C2 0.57 -1.24 -0.56
C3 -0.74 -1.69 -0.06
C4 -0.81 -2.89 0.87
C5 -1.07 -1.53 1.41
O6 -0.09 -1.18 2.26
C7 0.05 0.32 2.33
C8 1.01 0.79 3.23
C9 1.22 2.15 3.36
C10 0.48 3.06 2.60
C11 -0.47 2.58 1.70
C12 -0.68 1.21 1.55
C13 -0.16 -0.48 -2.85
C14 0.02 0.75 -3.71
C15 0.31 -0.61 -4.28
H16 1.84 -0.42 -1.99
H17 1.40 -1.34 0.13
H18 -1.58 -1.56 -0.73
H19 0.14 -3.33 1.14
H20 -1.64 -3.57 0.77
H21 -2.07 -1.25 1.68
H22 1.56 0.07 3.81
H23 1.96 2.51 4.06
H24 0.64 4.12 2.71
H25 -1.04 3.27 1.10
H26 -1.41 0.85 0.84
H27 -1.18 -0.77 -2.66
H28 -0.87 1.26 -4.04
H29 0.86 1.39 -3.48
H30 1.34 -0.88 -4.43
H31 -0.39 -1.02 -4.99

Forces:
C1 0.01 0.01 0.03
C2 -0.09 -0.01 -0.03
C3 0.12 0.03 -0.09
C4 -0.47 -0.27 -0.38
C5 -0.96 -1.30 -0.85
O6 1.52 4.56 1.30
C7 0.09 -2.12 0.18
C8 -0.15 -0.43 -0.13
C9 -0.04 0.07 -0.02
C10 0.04 -0.08 0.03
C11 0.02 0.03 0.03
C12 -0.02 -0.49 0.00
C13 0.00 -0.02 0.01
C14 0.03 0.01 0.01
C15 -0.03 -0.02 -0.02
H16 0.01 0.01 -0.01
H17 0.01 -0.01 0.01
H18 0.00 0.00 0.00
H19 -0.03 0.04 0.06
H20 0.02 -0.04 -0.10
H21 -0.09 0.02 -0.01
H22 0.02 0.01 0.02
H23 0.00 -0.01 0.01
H24 0.00 0.00 0.00
H25 -0.01 -0.02 -0.01
H26 -0.01 0.00 -0.01
H27 0.01 0.00 0.00
H28 -0.02 0.01 -0.01
H29 -0.01 0.00 0.00
H30 0.00 0.00 0.00
H31 0.02 0.01 0.01

CNC(=O)CCF:

Energy above the relaxed shape: 0.45 eV

Positions:
C1 -1.09 1.97 0.76
N2 -0.20 1.00 0.16
C3 0.12 -0.14 0.82
O4 -0.24 -0.36 1.86
C5 1.01 -1.10 0.05
C6 0.41 -1.60 -1.24
F7 0.37 -0.57 -2.18
H8 -0.97 2.92 0.25
H9 -0.84 2.08 1.81
H10 -2.14 1.66 0.69
H11 0.03 1.07 -0.81
H12 1.20 -1.95 0.71
H13 1.97 -0.62 -0.17
H14 -0.61 -1.95 -1.10
H15 1.01 -2.40 -1.67

Forces:
C1 0.04 -0.09 -0.06
N2 0.04 0.62 -0.74
C3 2.94 1.56 -8.34
O4 -3.18 -2.10 9.51
C5 0.21 -0.03 -0.41
C6 0.06 -0.01 0.01
F7 0.00 -0.02 -0.01
H8 -0.01 0.00 0.01
H9 -0.01 0.03 0.03
H10 -0.03 0.02 0.01
H11 -0.05 0.05 0.02
H12 -0.02 0.00 0.01
H13 0.01 -0.04 -0.01
H14 -0.01 0.00 -0.01
H15 -0.01 -0.01 -0.02

NC(=O)C1=C[C@H](Cl)C1:

Energy above the relaxed shape: 3.66 eV

Positions:
N1 2.17 0.07 1.17
C2 1.45 0.76 0.35
O3 1.58 1.85 0.03
C4 -0.04 0.16 0.10
C5 -0.46 -0.91 0.35
C6 -1.78 -0.40 -0.49
Cl7 -2.12 -1.84 -1.75
C8 -1.08 0.72 -0.90
H9 1.96 -0.91 1.36
H10 3.14 0.51 1.32
H11 -0.31 -1.85 1.01
H12 -2.63 -0.30 -0.08
H13 -0.69 0.61 -1.96
H14 -1.40 1.70 -0.72

Forces:
N1 4.38 -1.38 2.05
C2 -7.00 -4.83 0.98
O3 2.28 7.47 -2.76
C4 9.06 12.30 -3.55
C5 -8.77 -11.92 3.00
C6 4.18 -7.74 -1.56
Cl7 0.04 1.47 0.61
C8 5.00 1.11 -2.14
H9 0.49 0.79 -0.16
H10 -1.97 -1.45 0.02
H11 0.03 1.77 -1.39
H12 -6.36 0.55 3.47
H13 -0.37 0.42 1.26
H14 -0.98 1.43 0.18

CS(=O)(=O)C[C@H](CN)[C@@H]1CO1:

Energy above the relaxed shape: 2.73 eV

Positions:
C1 -2.96 0.05 -1.45
S2 -1.33 0.76 -1.14
O3 -0.56 0.53 -2.27
O4 -1.56 2.01 -0.64
C5 -0.80 -0.39 0.20
C6 0.75 -0.18 0.30
C7 1.35 -1.40 1.31
N8 1.11 -2.60 0.68
C9 1.10 1.14 0.94
C10 1.54 2.33 -0.02
O11 2.47 1.49 0.86
H12 -2.96 -1.02 -1.88
H13 -3.49 0.07 -0.64
H14 -3.44 0.71 -2.21
H15 -1.00 -1.42 -0.23
H16 -1.27 -0.08 1.03
H17 1.19 -0.31 -0.60
H18 2.30 -1.20 1.52
H19 0.76 -1.31 2.20
H20 1.63 -2.70 -0.14
H21 1.30 -3.31 1.35
H22 0.70 1.44 1.76
H23 1.65 2.07 -1.00
H24 1.35 3.27 0.32

Forces:
C1 2.84 -0.74 -6.48
S2 -2.87 -6.15 1.05
O3 2.20 -0.21 -2.52
O4 -0.42 4.99 1.90
C5 3.31 -0.48 -4.87
C6 -1.57 -1.38 5.69
C7 -3.95 3.63 -2.13
N8 -1.81 -1.75 0.84
C9 3.41 -0.04 -7.99
C10 0.24 -5.28 3.77
O11 -0.38 1.14 -0.73
H12 0.40 1.64 0.67
H13 -3.21 0.21 5.17
H14 0.48 -0.52 0.66
H15 0.01 1.17 1.01
H16 -1.88 0.54 3.01
H17 1.47 -0.18 -2.95
H18 3.77 1.03 0.76
H19 -0.38 -0.08 0.71
H20 1.23 -0.52 -1.49
H21 0.17 -0.97 -0.26
H22 -3.00 1.57 5.50
H23 0.11 -0.21 -2.09
H24 -0.20 2.57 0.76

C=CCCC(=C=O)Oc1ccccc1:

Energy above the relaxed shape: 1.96 eV

Positions:
C1 2.16 -0.52 -3.26
C2 1.08 0.28 -3.30
C3 0.60 1.12 -2.09
C4 -0.80 0.59 -1.54
C5 -0.54 -0.75 -0.87
C6 -1.24 -1.79 -1.40
O7 -1.79 -2.66 -1.86
O8 0.27 -0.96 0.15
C9 -0.06 -0.48 1.36
C10 0.82 -0.40 2.37
C11 0.63 0.07 3.59
C12 -0.72 0.47 3.96
C13 -1.69 0.36 3.04
C14 -1.34 -0.07 1.72
H15 2.36 -1.06 -4.10
H16 2.76 -0.61 -2.39
H17 0.48 0.38 -4.14
H18 1.34 1.10 -1.34
H19 0.45 2.18 -2.41
H20 -1.11 1.38 -0.83
H21 -1.51 0.62 -2.28
H22 1.92 -0.71 2.01
H23 1.37 0.04 4.26
H24 -0.86 0.70 4.97
H25 -2.60 0.65 3.18
H26 -2.14 -0.08 1.00

Forces:
C1 -1.93 1.90 1.05
C2 0.97 0.59 3.19
C3 -1.44 -0.42 -2.38
C4 4.00 1.21 2.45
C5 -4.07 -0.55 -3.53
C6 3.05 4.04 2.91
O7 -2.05 -3.18 -1.92
O8 2.56 -0.45 0.95
C9 -3.64 1.13 1.37
C10 6.36 -1.97 -3.55
C11 -5.35 1.14 0.71
C12 3.37 -1.11 -0.23
C13 4.74 -1.54 -2.89
C14 -0.70 -0.01 -0.31
H15 0.91 -1.57 -2.07
H16 0.43 -0.10 0.57
H17 -0.91 -0.07 -1.72
H18 0.77 -0.03 1.09
H19 0.14 -0.53 0.20
H20 -0.07 -0.59 0.16
H21 -1.61 -0.65 -1.82
H22 -2.24 0.56 1.17
H23 2.70 0.16 2.54
H24 -0.57 0.65 1.29
H25 -5.25 1.46 1.02
H26 -0.18 -0.07 -0.25

NC(=O)[C@@H]1CC[C@H](C(F)(F)F)CC1:

Energy above the relaxed shape: 0.40 eV

Positions:
N1 -2.35 -0.25 -2.17
C2 -1.01 -0.29 -1.93
O3 -0.23 0.35 -2.60
C4 -0.60 -1.18 -0.76
C5 -1.21 -0.70 0.56
C6 -0.60 0.61 1.03
C7 0.91 0.45 1.20
C8 1.55 1.61 1.82
F9 2.85 1.58 1.92
F10 1.36 2.75 0.91
F11 1.01 2.07 2.92
C12 1.56 0.02 -0.11
C13 0.92 -1.27 -0.64
H14 -2.66 0.23 -2.99
H15 -2.98 -0.92 -1.75
H16 -0.99 -2.18 -0.98
H17 -2.29 -0.60 0.47
H18 -1.03 -1.47 1.32
H19 -0.80 1.40 0.29
H20 -1.06 0.92 1.97
H21 1.10 -0.31 1.97
H22 1.43 0.81 -0.85
H23 2.63 -0.13 0.03
H24 1.16 -2.09 0.05
H25 1.36 -1.51 -1.61

Forces:
N1 -0.02 -0.01 0.01
C2 0.05 0.05 -0.05
O3 -0.03 -0.05 0.03
C4 0.00 -0.01 0.00
C5 0.02 -0.05 0.04
C6 0.03 0.14 0.04
C7 -0.21 -1.28 0.25
C8 -0.48 4.51 -3.04
F9 0.64 -0.76 0.66
F10 0.10 -1.63 0.99
F11 -0.06 -0.57 1.02
C12 0.09 0.10 -0.01
C13 -0.02 -0.02 0.08
H14 0.00 0.01 -0.01
H15 0.00 0.00 0.00
H16 0.00 0.00 0.00
H17 0.02 0.02 0.00
H18 -0.01 0.00 -0.01
H19 0.05 0.00 0.04
H20 -0.02 0.01 0.01
H21 -0.18 -0.51 -0.08
H22 0.01 0.02 0.05
H23 0.01 -0.01 -0.01
H24 0.00 0.01 -0.02
H25 0.01 0.02 0.00

Fc1ccc([C@H]2O[C@@H]2Cl)cc1:

Energy above the relaxed shape: 0.13 eV

Positions:
F1 1.71 -1.69 -2.99
C2 1.12 -1.14 -1.91
C3 0.30 -1.95 -1.13
C4 -0.29 -1.41 0.01
C5 -0.05 -0.09 0.35
C6 -0.67 0.45 1.54
O7 -0.11 1.64 2.12
C8 -1.35 1.72 1.54
Cl9 -2.72 2.07 2.59
C10 0.82 0.68 -0.41
C11 1.43 0.15 -1.52
H12 0.14 -2.98 -1.43
H13 -0.96 -2.01 0.61
H14 -1.00 -0.26 2.33
H15 -1.46 2.30 0.61
H16 1.05 1.71 -0.14
H17 2.06 0.72 -2.15

Forces:
F1 -0.14 0.34 0.12
C2 0.12 -0.66 0.69
C3 -0.13 -0.15 -0.28
C4 0.10 0.02 -0.48
C5 0.30 -0.54 -0.04
C6 -0.85 -0.65 1.54
O7 0.75 0.36 0.21
C8 -1.04 0.96 -0.95
Cl9 0.05 -0.13 0.12
C10 0.27 0.82 0.13
C11 -0.40 -0.55 -0.76
H12 -0.03 0.09 0.06
H13 0.05 -0.11 0.07
H14 0.22 0.30 -0.67
H15 0.24 -0.29 0.53
H16 -0.17 -0.38 0.09
H17 0.65 0.56 -0.38